**Geometry, computed (gas phase, Å, at the energy minimum)**

CN(C#N)[C@H](c1nnno1)[C@H]1CCCCO[C@H]1C(F)F, C11H15F2N5O2

Rotational constants (GHz): 0.452, 0.289, 0.217

35
CN(C#N)[C@H](c1nnno1)[C@H]1CCCCO[C@H]1C(F)F C11H15F2N5O2
C -0.3084 -1.5848 1.7619
C -0.2254 0.4422 0.2896
H 3.5792 2.2991 -0.7764
C 2.1019 1.2914 -1.9154
H 2.7726 0.8544 -2.6520
C 1.0615 0.7725 1.0869
H -0.0133 2.0288 -1.1124
N -0.8790 -1.1163 2.8281
N -0.4637 -1.9702 3.8295
C -1.7343 -2.6981 -0.8008
H 1.7210 2.2339 -2.3199
H -1.0697 0.9544 0.7528
C 2.8306 1.5221 -0.6052
O 1.0180 0.3752 -1.7879
H -2.9628 -0.0995 0.7536
H -3.1070 -1.7374 1.4203
C 1.9412 1.9166 0.5754
C -0.1058 0.9399 -1.1502
H -3.8111 -1.3413 -0.1664
F -1.1338 1.4828 -3.1656
H 1.3451 2.8014 0.3386
N -1.7411 -1.4997 -0.1985
C -1.2894 0.6974 -2.0691
H -1.4030 -0.3295 -2.4017
H 0.7706 0.9737 2.1169
N -1.7300 -3.7115 -1.3697
O 0.4296 -2.6577 1.9967
H 3.3728 0.6124 -0.3373
H 0.3234 -1.5479 -0.2477
C -0.4510 -1.0736 0.3561
H 1.6960 -0.1192 1.1184
F -2.4359 1.1014 -1.4556
N 0.2885 -2.8674 3.4005
C -2.9806 -1.1555 0.5079
H 2.5932 2.2101 1.3988

CN(C#N)[C@H](c1nnno1)[C@H]1CCCCO[C@@H]1C(F)F, C11H15F2N5O2

Rotational constants (GHz): 0.419, 0.289, 0.269

35
CN(C#N)[C@H](c1nnno1)[C@H]1CCCCO[C@@H]1C(F)F C11H15F2N5O2
C 0.3520 2.2695 -0.0938
H -0.9263 1.4232 1.3235
N 1.9382 3.6589 -0.1148
H 1.5213 -0.1182 -1.3066
C -2.6236 2.6183 -0.3068
C -0.6623 1.2304 0.2820
C 0.4814 -0.4512 -1.2513
H 1.6448 0.4356 1.3218
N 1.5536 3.6070 -1.2986
H -3.4194 2.6875 -1.0415
C 0.4096 -0.6248 2.6485
F -0.0741 0.5495 3.1414
O 0.4732 2.6747 -1.3474
N 1.2034 2.8307 0.7082
C 1.2655 -2.7458 0.5431
H 1.0880 -3.8888 -1.2468
N -3.1469 -0.6177 -1.2299
C -0.0715 -0.1903 0.1590
C 0.3660 -1.9121 -1.6823
H 1.8700 -3.5259 1.0032
H 2.3468 -2.6620 -1.2756
H 0.5472 -1.9736 -2.7561
H -3.0521 2.6077 0.6976
H -0.6672 -2.2330 -1.5247
O 1.8504 -1.5101 0.9718
F -0.6313 -1.5006 2.6473
H -0.0824 0.1548 -1.9608
C -2.5482 0.3213 -0.8964
C 0.9865 -0.4327 1.2494
H 0.2461 -2.8493 0.9174
C 1.3183 -2.8589 -0.9660
N -1.8420 1.4094 -0.5700
H -1.9760 3.4857 -0.4136
H 1.1687 -0.9994 3.3320
H -0.9078 -0.8696 0.3369

CN(C#N)C1CCCCC1, C8H14N2

Rotational constants (GHz): 2.286, 0.889, 0.807

24
CN(C#N)C1CCCCC1 C8H14N2
H -0.7173 -0.4134 1.7363
H 2.4372 -1.6946 -1.3208
C 1.8516 -0.6337 1.6948
C 0.3255 -0.5042 -0.1306
H 1.2225 1.2429 -1.0343
H 0.2191 -1.0224 -1.0883
H -2.9974 -0.6128 0.7981
H -1.0594 1.0475 -1.9750
H -2.0168 1.6612 0.8535
N 1.5729 -1.0366 0.4483
C 0.3833 1.0002 -0.3804
H 3.0765 -0.1319 -0.7666
H -0.8860 -1.9472 0.8932
C -2.1641 -0.3610 0.1419
H -3.0409 1.4838 -0.5619
H 0.5608 1.4996 0.5770
H 3.5337 -1.6285 0.0650
H -0.8708 2.5797 -1.1434
C 2.7247 -1.1150 -0.4465
C -0.9234 1.5018 -0.9886
N 2.0827 -0.3169 2.7896
H -2.3429 -0.8744 -0.8077
C -0.8599 -0.8665 0.7511
C -2.1117 1.1424 -0.1045